Electron affinities of radicals, calculated (gas phase, 298.15 K, machine-learned potential, ±0.02 eV)

radical: anion | electron affinity (eV)
NCOC(=O)[N]CC(=O)O: NCOC(=O)[N-]CC(=O)O | 3.552
NCOC(=O)N[CH]C(=O)O: NCOC(=O)N[CH-]C(=O)O | 1.733
NCOC(=O)NCC([O])=O: NCOC(=O)NCC(=O)[O-] | 4.009
NCc1cc(C(=O)N(CCO)C2Cc3ncncc3[N]2)c[nH]1: NCc1cc(C(=O)N(CCO)C2Cc3ncncc3[N-]2)c[nH]1 | 2.626
NCC1=CC(C(=O)N(CCO)C2Cc3ncncc3N2)=C[N]1: NCc1cc(C(=O)N(CCO)C2Cc3ncncc3N2)c[n-]1 | 3.191
COC1C([NH])CCC1S: COC1C([NH-])CCC1S | 1.217
COC1C(N)CCC1[S]: COC1C(N)CCC1[S-] | 2.298
COC(=O)[CH]S(=O)(=O)NCC#N: COC(=O)[CH-]S(=O)(=O)NCC#N | 3.340
COC(=O)CS(=O)(=O)[N]CC#N: COC(=O)CS(=O)(=O)[N-]CC#N | 3.860
COC(=O)CS(=O)(=O)N[CH]C#N: COC(=O)CS(=O)(=O)N[CH-]C#N | 2.205